Isomers of C10H14N4O2 (computed, isolated molecules, 298.15 K, machine-learned potential, ±0.3 kcal/mol)

isomer	ΔH relative to the lowest isomer listed (kcal/mol)
O=C(Cn1cnnn1)[C@@H]1CO[C@H]2CCC[C@H]21	0.0
O=C(Cn1cnnn1)[C@@H]1CO[C@@H]2CCC[C@@H]21	1.4
O=C(Cn1cnnn1)[C@@H]1CO[C@H]2CCC[C@@H]21	12.0
O=C(Cn1cnnn1)[C@@H]1CO[C@@H]2CCC[C@H]21	12.6